**Vibrations (computed, gas phase, harmonic)**

CO[C@@](N)(O)Oc1cccc([N+](=O)[O-])c1/C=N/O, C9H11N3O6:

Vibrational wavenumbers, cm⁻¹: 30, 41, 53, 86, 98, 108, 150, 173, 187, 206, 239, 240, 253, 268, 336, 344, 350, 368, 387, 397, 452, 475, 508, 527, 544, 583, 605, 641, 664, 707, 746, 758, 778, 812, 827, 831, 866, 890, 940, 948, 976, 1002, 1023, 1044, 1082, 1098, 1144, 1158, 1179, 1189, 1214, 1228, 1229, 1287, 1301, 1322, 1347, 1380, 1437, 1470, 1484, 1493, 1503, 1507, 1525, 1585, 1611, 1639, 1660, 1698, 3026, 3098, 3154, 3161, 3207, 3240, 3244, 3461, 3541, 3644, 3837
Zero-point energy: 567.3 kJ/mol
Entropy at 298.15 K (vibrations below 60 cm^-1 counted as 60): 546.9 J/(mol K)
Rotational constants (GHz): 0.725, 0.305, 0.228

CO[C@@](N)(OCC(F)(F)F)c1nnn[nH]1, C5H8F3N5O2:

Vibrational wavenumbers, cm⁻¹: 26, 49, 51, 66, 107, 126, 164, 180, 214, 241, 252, 292, 317, 365, 383, 415, 460, 524, 539, 578, 600, 645, 655, 740, 764, 782, 863, 876, 962, 995, 1001, 1014, 1069, 1082, 1110, 1117, 1174, 1190, 1197, 1216, 1224, 1248, 1264, 1303, 1321, 1328, 1368, 1455, 1464, 1483, 1500, 1511, 1519, 1577, 1653, 3041, 3085, 3119, 3147, 3168, 3523, 3612, 3660
Zero-point energy: 430.5 kJ/mol
Entropy at 298.15 K (vibrations below 60 cm^-1 counted as 60): 503.1 J/(mol K)
Rotational constants (GHz): 1.161, 0.353, 0.329